**Computed geometry (gas phase, Å, at the energy minimum)**

26
C7H16N2S
H 2.317 1.396 -0.287
H 0.180 3.074 -0.446
N 1.802 -0.596 0.151
C -0.499 -0.226 0.590
H -1.942 3.629 0.307
H 3.750 -0.740 -0.569
C -2.596 -1.935 0.242
H -2.295 2.109 0.750
N -1.538 2.779 0.677
H 0.563 -2.151 0.839
H 2.534 -1.480 -1.634
H -0.774 -0.344 1.638
C 1.481 0.706 -0.407
H -3.566 -2.132 -0.208
C 0.251 1.122 0.387
H 3.006 -2.275 -0.117
H -0.930 1.947 -1.212
S -2.040 -0.333 -0.362
H 1.238 0.637 -1.483
H 0.578 1.456 1.372
H 0.265 -1.660 -0.843
C -0.525 2.265 -0.243
C 2.822 -1.309 -0.585
C 0.525 -1.295 0.164
H -2.703 -1.917 1.325
H -1.905 -2.724 -0.048
SMILES: CS[C@H]1CN(C)C[C@H]1CN